## Bond strengths (calculated, isolated molecules, 298.15 K, ±0.6 kcal/mol)

### CS(=O)(=O)c1cccc(CC[N+](=O)[O-])c1

| bond | radicals formed | bond dissociation enthalpy (kcal/mol) |
| --- | --- | --- |
| C-S | [CH3] + O=[N+]([O-])CCc1cccc([S](=O)=O)c1 | 72.2 |
| C-S | C[S](=O)=O + O=[N+]([O-])CCc1c[c]ccc1 | 83.3 |
| C-C | CS(=O)(=O)c1c[c]ccc1 + [CH2]C[N+](=O)[O-] | 105.0 |
| C-C | [CH2]c1cccc(S(C)(=O)=O)c1 + [CH2][N+](=O)[O-] | 79.1 |
| C-H | [CH2]S(=O)(=O)c1cccc(CC[N+](=O)[O-])c1 + [H] | 104.5 |
| C-H | CS(=O)(=O)c1[c]ccc(CC[N+](=O)[O-])c1 + [H] | 114.8 |
| C-H | CS(=O)(=O)c1c[c]cc(CC[N+](=O)[O-])c1 + [H] | 113.3 |
| C-H | CS(=O)(=O)c1cc[c]c(CC[N+](=O)[O-])c1 + [H] | 112.8 |
| C-H | CS(=O)(=O)c1cccc([CH]C[N+](=O)[O-])c1 + [H] | 89.7 |
| C-H | CS(=O)(=O)c1cccc(C[CH][N+](=O)[O-])c1 + [H] | 97.7 |
| C-H | CS(=O)(=O)c1[c]c(CC[N+](=O)[O-])ccc1 + [H] | 114.4 |
| C-N | [CH2]Cc1cccc(S(C)(=O)=O)c1 + O=[N+][O-] | 62.4 |

### CS(=O)(=O)c1cccc(CCc2ccccc2)c1

| bond | radicals formed | bond dissociation enthalpy (kcal/mol) |
| --- | --- | --- |
| C-S | [CH3] + O=[S](=O)c1cccc(CCc2ccccc2)c1 | 72.7 |
| C-S | C[S](=O)=O + [c]1cccc(CCc2ccccc2)c1 | 84.7 |
| C-C | CS(=O)(=O)c1c[c]ccc1 + [CH2]Cc1ccccc1 | 106.5 |
| C-C | [CH2]c1cccc(S(C)(=O)=O)c1 + [CH2]c1ccccc1 | 68.2 |
| C-C | [CH2]Cc1cccc(S(C)(=O)=O)c1 + [c]1ccccc1 | 105.5 |
| C-H | [CH2]S(=O)(=O)c1cccc(CCc2ccccc2)c1 + [H] | 104.3 |
| C-H | CS(=O)(=O)c1[c]ccc(CCc2ccccc2)c1 + [H] | 115.0 |
| C-H | CS(=O)(=O)c1c[c]cc(CCc2ccccc2)c1 + [H] | 112.9 |
| C-H | CS(=O)(=O)c1cc[c]c(CCc2ccccc2)c1 + [H] | 112.7 |
| C-H | CS(=O)(=O)c1cccc([CH]Cc2ccccc2)c1 + [H] | 89.8 |
| C-H | CS(=O)(=O)c1cccc(C[CH]c2ccccc2)c1 + [H] | 90.1 |
| C-H | CS(=O)(=O)c1cccc(CCc2[c]cccc2)c1 + [H] | 112.9 |
| C-H | CS(=O)(=O)c1cccc(CCc2c[c]ccc2)c1 + [H] | 112.5 |
| C-H | CS(=O)(=O)c1cccc(CCc2cc[c]cc2)c1 + [H] | 112.9 |
| C-H | CS(=O)(=O)c1[c]c(CCc2ccccc2)ccc1 + [H] | 114.2 |

### CSCCc1cccc(-c2ccccc2)c1

| bond | radicals formed | bond dissociation enthalpy (kcal/mol) |
| --- | --- | --- |
| C-S | [CH3] + [S]CCc1cccc(-c2ccccc2)c1 | 74.0 |
| C-S | C[S] + [CH2]Cc1cccc(-c2ccccc2)c1 | 74.1 |
| C-C | [CH2]SC + [CH2]c1cccc(-c2ccccc2)c1 | 70.7 |
| C-C | [CH2]CSC + [c]1cccc(-c2ccccc2)c1 | 102.8 |
| C-C | CSCCc1c[c]ccc1 + [c]1ccccc1 | 118.4 |
| C-H | [CH2]SCCc1cccc(-c2ccccc2)c1 + [H] | 94.0 |
| C-H | CS[CH]Cc1cccc(-c2ccccc2)c1 + [H] | 93.5 |
| C-H | CSC[CH]c1cccc(-c2ccccc2)c1 + [H] | 87.4 |
| C-H | CSCCc1[c]ccc(-c2ccccc2)c1 + [H] | 112.7 |
| C-H | CSCCc1c[c]cc(-c2ccccc2)c1 + [H] | 112.5 |
| C-H | CSCCc1cc[c]c(-c2ccccc2)c1 + [H] | 112.8 |
| C-H | CSCCc1cccc(-c2[c]cccc2)c1 + [H] | 112.5 |
| C-H | CSCCc1cccc(-c2c[c]ccc2)c1 + [H] | 112.6 |
| C-H | CSCCc1cccc(-c2cc[c]cc2)c1 + [H] | 112.9 |
| C-H | CSCCc1[c]c(-c2ccccc2)ccc1 + [H] | 112.6 |

### CSCCc1cccc(C#N)c1

| bond | radicals formed | bond dissociation enthalpy (kcal/mol) |
| --- | --- | --- |
| C-S | [CH3] + N#Cc1cccc(CC[S])c1 | 73.9 |
| C-S | C[S] + [CH2]Cc1cccc(C#N)c1 | 73.5 |
| C-C | [CH2]SC + [CH2]c1cccc(C#N)c1 | 70.5 |
| C-C | [CH2]CSC + N#Cc1c[c]ccc1 | 103.1 |
| C-C | CSCCc1c[c]ccc1 + [C]#N | 133.8 |
| C-H | [CH2]SCCc1cccc(C#N)c1 + [H] | 93.6 |
| C-H | CS[CH]Cc1cccc(C#N)c1 + [H] | 92.9 |
| C-H | CSC[CH]c1cccc(C#N)c1 + [H] | 87.4 |
| C-H | CSCCc1[c]ccc(C#N)c1 + [H] | 113.0 |
| C-H | CSCCc1c[c]cc(C#N)c1 + [H] | 113.3 |
| C-H | CSCCc1cc[c]c(C#N)c1 + [H] | 114.9 |
| C-H | CSCCc1[c]c(C#N)ccc1 + [H] | 114.2 |

### CSCCc1cccc(C(=O)O)c1

| bond | radicals formed | bond dissociation enthalpy (kcal/mol) |
| --- | --- | --- |
| C-S | [CH3] + O=C(O)c1cccc(CC[S])c1 | 73.8 |
| C-S | C[S] + [CH2]Cc1cccc(C(=O)O)c1 | 73.8 |
| C-C | [CH2]SC + [CH2]c1cccc(C(=O)O)c1 | 70.5 |
| C-C | [CH2]CSC + O=C(O)c1c[c]ccc1 | 102.8 |
| C-C | CSCCc1c[c]ccc1 + O=[C]O | 107.0 |
| C-O | CSCCc1cccc([C]=O)c1 + [OH] | 109.6 |
| C-H | [CH2]SCCc1cccc(C(=O)O)c1 + [H] | 93.9 |
| C-H | CS[CH]Cc1cccc(C(=O)O)c1 + [H] | 93.2 |
| C-H | CSC[CH]c1cccc(C(=O)O)c1 + [H] | 87.2 |
| C-H | CSCCc1[c]ccc(C(=O)O)c1 + [H] | 112.8 |
| C-H | CSCCc1c[c]cc(C(=O)O)c1 + [H] | 113.0 |
| C-H | CSCCc1cc[c]c(C(=O)O)c1 + [H] | 114.1 |
| O-H | CSCCc1cccc(C([O])=O)c1 + [H] | 109.4 |
| C-H | CSCCc1[c]c(C(=O)O)ccc1 + [H] | 113.6 |

### CSCCc1cccc(C(N)=O)c1

| bond | radicals formed | bond dissociation enthalpy (kcal/mol) |
| --- | --- | --- |
| C-S | [CH3] + NC(=O)c1cccc(CC[S])c1 | 73.9 |
| C-S | C[S] + [CH2]Cc1cccc(C(N)=O)c1 | 74.2 |
| C-C | [CH2]SC + [CH2]c1cccc(C(N)=O)c1 | 70.9 |
| C-C | [CH2]CSC + NC(=O)c1c[c]ccc1 | 103.1 |
| C-C | CSCCc1c[c]ccc1 + N[C]=O | 101.1 |
| C-N | CSCCc1cccc([C]=O)c1 + [NH2] | 98.4 |
| C-H | [CH2]SCCc1cccc(C(N)=O)c1 + [H] | 94.0 |
| C-H | CS[CH]Cc1cccc(C(N)=O)c1 + [H] | 93.3 |
| C-H | CSC[CH]c1cccc(C(N)=O)c1 + [H] | 87.8 |
| C-H | CSCCc1[c]ccc(C(N)=O)c1 + [H] | 112.7 |
| C-H | CSCCc1c[c]cc(C(N)=O)c1 + [H] | 112.8 |
| C-H | CSCCc1cc[c]c(C(N)=O)c1 + [H] | 111.4 |
| N-H | CSCCc1cccc(C([NH])=O)c1 + [H] | 110.8 |
| C-H | CSCCc1[c]c(C(N)=O)ccc1 + [H] | 110.8 |